**Conformers (computed, gas phase, atoms numbered as in the SMILES, hydrogens last, ±0.1 kcal/mol)**

O=CC(=O)[C@@H]1CO1:

| conformer | shape | relative energy (kcal/mol) |
| --- | --- | --- |
| 1 | O1-C2-C3-O4 -178°; C2-C3-C5-C6 -140° | 0.00 |
| 2 | O1-C2-C3-O4 148°; C2-C3-C5-C6 33° | 0.18 |

11
O=CC(=O)[C@@H]1CO1 conformer 1, 0.00 kcal/mol
O 2.0558 -0.7757 -1.3033
C 1.9340 -0.6384 -0.1122
C 0.6019 -0.3101 0.5464
O 0.5693 -0.1529 1.7442
C -0.5909 -0.1744 -0.3417
C -1.5479 0.9003 -0.0343
O -1.8380 -0.4482 0.2863
H 2.7703 -0.7317 0.5977
H -0.4838 -0.5253 -1.3583
H -1.3425 1.5339 0.8189
H -2.1281 1.3224 -0.8436

11
O=CC(=O)[C@@H]1CO1 conformer 2, 0.18 kcal/mol
O -1.8603 -0.7461 0.6050
C -1.6947 0.3865 0.2321
C -0.4363 0.8821 -0.4762
O -0.5810 1.7712 -1.2858
C 0.8992 0.2951 -0.1849
C 1.0768 -1.1234 0.1635
O 1.1095 -0.1163 1.1659
H -2.4810 1.1562 0.2871
H 1.7163 0.8373 -0.6440
H 0.2155 -1.7726 0.2002
H 2.0359 -1.5699 -0.0628

O=CC(=O)c1ccco1:

| conformer | shape | relative energy (kcal/mol) |
| --- | --- | --- |
| 1 | O1-C2-C3-O4 -179°; C2-C3-C5-C6 0° | 0.00 |
| 2 | O1-C2-C3-O4 -179°; C2-C3-C5-C6 180° | 2.41 |
| 3 | O1-C2-C3-O4 1°; C2-C3-C5-C6 180° | 4.02 |

13
O=CC(=O)c1ccco1 conformer 1, 0.00 kcal/mol
O -1.5378 -1.4731 1.7554
C -2.1095 -0.5308 1.2706
C -1.4999 0.4563 0.2793
O -2.2157 1.3608 -0.1058
C -0.1241 0.2694 -0.1482
C 0.8348 -0.6590 0.1555
C 1.9856 -0.2983 -0.5965
C 1.6381 0.8156 -1.2958
O 0.3653 1.1766 -1.0393
H -3.1574 -0.2790 1.5000
H 0.7111 -1.4842 0.8317
H 2.9391 -0.7940 -0.6170
H 2.1703 1.4398 -1.9899

13
O=CC(=O)c1ccco1 conformer 2, 2.41 kcal/mol
O 2.2828 -1.4732 1.0320
C 1.3034 -2.1104 0.7506
C -0.0042 -1.5421 0.2031
O -0.8958 -2.3434 -0.0124
C -0.1843 -0.1203 -0.0502
C -1.2816 0.5365 -0.5341
C -0.9281 1.9095 -0.5893
C 0.3541 1.9820 -0.1359
O 0.8237 0.7630 0.1955
H 1.2396 -3.2058 0.8630
H -2.2118 0.0723 -0.8081
H -1.5354 2.7330 -0.9180
H 1.0376 2.7990 0.0039

13
O=CC(=O)c1ccco1 conformer 3, 4.02 kcal/mol
O 2.0469 -2.7890 1.2425
C 1.2256 -2.1140 0.6821
C 1.2135 -0.5855 0.8591
O 2.0386 -0.0416 1.5584
C 0.1794 0.1686 0.1576
C -0.0920 1.5049 0.1196
C -1.2199 1.6574 -0.7310
C -1.5509 0.4052 -1.1466
O -0.7149 -0.5165 -0.6199
H 0.4570 -2.5487 0.0275
H 0.4604 2.2646 0.6427
H -1.7216 2.5688 -1.0009
H -2.3221 0.0258 -1.7911

C#CCc1cc(=O)[nH]c(=O)[nH]1:

| conformer | shape | relative energy (kcal/mol) |
| --- | --- | --- |
| 1 | C2-C3-C4-C5 -145° | 0.00 |
| 2 | C2-C3-C4-C5 0° | 0.84 |

17
C#CCc1cc(=O)[nH]c(=O)[nH]1 conformer 1, 0.00 kcal/mol
C 1.5637 1.7764 2.5293
C 1.6843 0.9995 1.6171
C 1.7800 0.0871 0.4796
C 0.4381 -0.2480 -0.1176
C 0.1434 -1.4573 -0.6298
C -1.1506 -1.6914 -1.2487
O -1.5179 -2.7342 -1.7472
N -1.9959 -0.5788 -1.2320
C -1.7392 0.6627 -0.6961
O -2.5395 1.5694 -0.6874
N -0.4689 0.7805 -0.1681
H 1.4736 2.4502 3.3454
H 2.2730 -0.8367 0.7751
H 2.3971 0.5503 -0.2940
H 0.8458 -2.2732 -0.6018
H -2.9119 -0.7013 -1.6359
H -0.2752 1.6449 0.3121

17
C#CCc1cc(=O)[nH]c(=O)[nH]1 conformer 2, 0.84 kcal/mol
C -3.1013 0.9652 -1.5922
C -2.4843 0.4256 -0.7111
C -1.7401 -0.2256 0.3588
C -0.2460 -0.1344 0.2111
C 0.4000 0.4841 -0.7921
C 1.8540 0.5072 -0.8190
O 2.5359 1.0337 -1.6716
N 2.4565 -0.1501 0.2586
C 1.8327 -0.7918 1.3023
O 2.4204 -1.3390 2.2073
N 0.4549 -0.7549 1.2225
H -3.6474 1.4391 -2.3699
H -2.0204 0.2177 1.3178
H -2.0207 -1.2808 0.4076
H -0.1357 0.9719 -1.5881
H 3.4646 -0.1547 0.2786
H -0.0231 -1.2132 1.9792